# Computed reaction energies (isolated molecules, 298.15 K, machine-learned potential, ±3 kJ/mol)

reaction	type	reaction enthalpy (kJ/mol)
COC(=O)C1CC(C(=O)O)CO1 + methylamine (CN) ⇌ CNC(=O)C1COC(C(=O)OC)C1 + water (O)	condensation of the acid with methylamine	-33.6
COC(=O)C1CC(C(=O)O)CO1 + methanol (CO) ⇌ COC(=O)C1COC(C(=O)OC)C1 + water (O)	esterification with methanol	-22.2